Conformers, computed (isolated molecules, atoms numbered as in the SMILES, hydrogens last, from a machine-learned potential, ±0.1 kcal/mol)

C[C@H]1[C@H](OCCO)C[C@@H]2CCC[C@]21CN

{"conformer": "1", "shape": "C2-C3-O4-C5 75°; C3-O4-C5-C6 -158°; O4-C5-C6-O7 63°; C5-C6-O7-H25 -65°; C12-C13-C14-N15 75°", "relative_energy_kcal_per_mol": 0.00}
{"conformer": "2", "shape": "C2-C3-O4-C5 -178°; C3-O4-C5-C6 135°; O4-C5-C6-O7 -69°; C5-C6-O7-H25 56°; C12-C13-C14-N15 -176°; hydrogen bond O7-H···N15 2.04 Å; hydrogen bond N15-H···O4 2.19 Å", "relative_energy_kcal_per_mol": 0.48}
{"conformer": "3", "shape": "C2-C3-O4-C5 174°; C3-O4-C5-C6 -172°; O4-C5-C6-O7 60°; C5-C6-O7-H25 -49°; C12-C13-C14-N15 -165°; hydrogen bond N15-H···O4 2.22 Å", "relative_energy_kcal_per_mol": 1.14}
{"conformer": "4", "shape": "C2-C3-O4-C5 74°; C3-O4-C5-C6 174°; O4-C5-C6-O7 -61°; C5-C6-O7-H25 51°; C12-C13-C14-N15 -170°; hydrogen bond N15-H···O4 2.25 Å", "relative_energy_kcal_per_mol": 2.25}
{"conformer": "5", "shape": "C2-C3-O4-C5 74°; C3-O4-C5-C6 -177°; O4-C5-C6-O7 -177°; C5-C6-O7-H25 -177°; C12-C13-C14-N15 68°", "relative_energy_kcal_per_mol": 2.79}

C[C@H]1[C@H](OCCO)C[C@@H]2CCC[C@@]21CN

{"conformer": "1", "shape": "C2-C3-O4-C5 163°; C3-O4-C5-C6 -88°; O4-C5-C6-O7 -57°; C5-C6-O7-H25 45°; C12-C13-C14-N15 -50°", "relative_energy_kcal_per_mol": 0.00}
{"conformer": "2", "shape": "C2-C3-O4-C5 142°; C3-O4-C5-C6 72°; O4-C5-C6-O7 55°; C5-C6-O7-H25 -40°; C12-C13-C14-N15 176°; hydrogen bond O7-H···O4 2.30 Å", "relative_energy_kcal_per_mol": 0.22}
{"conformer": "3", "shape": "C2-C3-O4-C5 122°; C3-O4-C5-C6 76°; O4-C5-C6-O7 55°; C5-C6-O7-H25 -41°; C12-C13-C14-N15 173°; hydrogen bond O7-H···O4 2.28 Å", "relative_energy_kcal_per_mol": 0.40}
{"conformer": "4", "shape": "C2-C3-O4-C5 76°; C3-O4-C5-C6 175°; O4-C5-C6-O7 -60°; C5-C6-O7-H25 49°; C12-C13-C14-N15 -72°", "relative_energy_kcal_per_mol": 1.11}
{"conformer": "5", "shape": "C2-C3-O4-C5 -50°; C3-O4-C5-C6 -166°; O4-C5-C6-O7 60°; C5-C6-O7-H25 -50°; C12-C13-C14-N15 173°", "relative_energy_kcal_per_mol": 1.17}

C[C@H]1[C@H](Oc2cocc2N)CCC[C@H]1C(C)(C)C

{"conformer": "1", "shape": "C2-C3-O4-C5 75°; C3-O4-C5-C6 3°; C8-C9-N10-H26 -38°; C13-C14-C15-C16 46°; C1 on C2 axial; O4 on C3 axial; C15 on C14 equatorial", "relative_energy_kcal_per_mol": 0.00}
{"conformer": "2", "shape": "C2-C3-O4-C5 66°; C3-O4-C5-C6 35°; C8-C9-N10-H26 157°; C13-C14-C15-C16 46°; C1 on C2 axial; O4 on C3 axial; C15 on C14 equatorial", "relative_energy_kcal_per_mol": 0.12}
{"conformer": "3", "shape": "C2-C3-O4-C5 161°; C3-O4-C5-C6 -5°; C8-C9-N10-H26 -33°; C13-C14-C15-C16 -74°; C1 on C2 axial; O4 on C3 axial; C15 on C14 equatorial", "relative_energy_kcal_per_mol": 0.24}
{"conformer": "4", "shape": "C2-C3-O4-C5 72°; C3-O4-C5-C6 -110°; C8-C9-N10-H26 -21°; C13-C14-C15-C16 45°; C1 on C2 axial; O4 on C3 axial; C15 on C14 equatorial", "relative_energy_kcal_per_mol": 0.60}
{"conformer": "5", "shape": "C2-C3-O4-C5 158°; C3-O4-C5-C6 -73°; C8-C9-N10-H26 -29°; C13-C14-C15-C16 45°; C1 on C2 axial; O4 on C3 axial; C15 on C14 equatorial", "relative_energy_kcal_per_mol": 1.81}

C[C@H]1[C@@H](Oc2cocc2N)CCC[C@H]1C(C)(C)C

{"conformer": "1", "shape": "C2-C3-O4-C5 -75°; C3-O4-C5-C6 -3°; C8-C9-N10-H26 -158°; C13-C14-C15-C16 45°; C1 on C2 axial; O4 on C3 equatorial; C15 on C14 equatorial", "relative_energy_kcal_per_mol": 0.00}
{"conformer": "2", "shape": "C2-C3-O4-C5 -77°; C3-O4-C5-C6 -2°; C8-C9-N10-H26 161°; C13-C14-C15-C16 168°; C1 on C2 axial; O4 on C3 equatorial; C15 on C14 equatorial", "relative_energy_kcal_per_mol": 0.17}
{"conformer": "3", "shape": "C2-C3-O4-C5 -74°; C3-O4-C5-C6 104°; C8-C9-N10-H26 24°; C13-C14-C15-C16 168°; C1 on C2 axial; O4 on C3 equatorial; C15 on C14 equatorial", "relative_energy_kcal_per_mol": 0.77}
{"conformer": "4", "shape": "C2-C3-O4-C5 -153°; C3-O4-C5-C6 -104°; C8-C9-N10-H26 -25°; C13-C14-C15-C16 169°; C1 on C2 axial; O4 on C3 equatorial; C15 on C14 equatorial", "relative_energy_kcal_per_mol": 1.10}
{"conformer": "5", "shape": "C2-C3-O4-C5 -83°; C3-O4-C5-C6 -86°; C8-C9-N10-H26 -154°; C13-C14-C15-C16 169°; C1 on C2 axial; O4 on C3 equatorial; C15 on C14 equatorial", "relative_energy_kcal_per_mol": 1.65}